Geometry, computed (gas phase, Å, at the energy minimum):

**CCO[C@H]1CC[C@]2(OC(F)(F)F)CC[C@H]2S1, C10H15F3O2S**

31
CCO[C@H]1CC[C@]2(OC(F)(F)F)CC[C@H]2S1
H -1.5566 -0.9826 -0.5397
H -0.2220 -1.6376 1.6805
C 0.1153 0.9209 3.0351
O -0.5356 -0.8294 -2.3132
H -1.6156 2.3611 2.6604
C -0.6685 2.0193 2.2548
H -0.5602 0.2458 3.5578
F 2.9703 0.3411 2.8040
H 0.9147 1.2337 3.6975
H 1.5318 -1.6017 1.6204
H -0.0284 2.8653 2.0217
C 0.5866 -1.2024 -0.2870
H 1.4780 -0.7509 -0.7184
S -0.7416 1.2710 -0.6604
C 2.8856 0.7774 1.5397
H -2.5662 -1.0619 -2.5730
C -0.6283 -0.5601 -0.9506
C 0.6327 -1.1133 1.2474
H -1.3088 -2.0892 -4.4767
H 0.5761 -2.2523 -0.5833
C -1.5140 -1.0207 -4.4597
F 3.6670 1.8398 1.4170
C 0.5317 0.3336 1.6637
F 3.4101 -0.1916 0.7754
H -1.9293 0.5271 -3.0156
H -0.6733 -0.4997 -4.9125
O 1.6490 1.1163 1.1710
H -1.5463 0.3125 1.3362
C -0.7270 1.0000 1.1059
H -2.4046 -0.8262 -5.0549
C -1.7223 -0.5454 -3.0438

Rotational constants (GHz): 0.849, 0.289, 0.254

**CCO[C@H]1CC[C@]2(OC(F)(F)F)CC[C@@H]2S1, C10H15F3O2S**

31
CCO[C@H]1CC[C@]2(OC(F)(F)F)CC[C@@H]2S1
F 3.7846 2.2633 -0.8081
H -0.3915 -2.1429 -1.4179
H -1.4378 -0.9407 -2.1719
H 3.2604 -1.3998 -0.5337
C 2.8099 1.4670 -1.2257
H -3.8894 2.1914 0.0383
O 2.1705 0.9916 -0.1544
H 2.9658 -0.5932 1.8331
H 1.7654 -2.3530 -0.3789
C -0.7622 -1.1214 -1.3346
C 2.1698 -1.2288 1.4541
F 3.3537 0.5141 -1.9944
H 0.7353 0.5152 1.7447
C 2.2802 -1.4447 -0.0719
H -3.8813 -0.1759 0.8404
C 1.3616 -0.2196 -0.2664
H 2.0658 -2.1103 2.0808
H -4.2131 2.1211 1.7757
H -0.0595 0.8932 -1.3804
H -2.6111 2.5871 1.1916
H -2.3802 -1.7263 -0.0403
S -0.5452 -1.5042 1.3784
C -3.0351 0.4916 1.0372
H 0.8979 -0.2170 -2.3542
C 0.8808 -0.4097 1.1936
C -3.4641 1.9369 1.0070
O -2.0521 0.3062 0.0288
F 2.0202 2.1930 -2.0270
C 0.3722 -0.1064 -1.4047
H -2.6136 0.2239 2.0094
C -1.5578 -1.0017 -0.0486

Rotational constants (GHz): 0.750, 0.312, 0.266

**F[P@H]CC(F)F, C2H4F3P**

10
F[P@H]CC(F)F
C -0.7430 0.0870 -0.1460
P -0.4368 1.2411 1.2445
F 0.0609 -1.5918 -1.5706
H 0.7559 1.7836 0.7127
F 1.3458 0.1394 -1.2219
H -1.5211 -0.6119 0.1609
H 0.9702 -1.2378 0.1600
H -1.1357 0.6728 -0.9805
F 0.2525 0.2108 2.2669
C 0.4513 -0.6932 -0.6260

Rotational constants (GHz): 5.530, 1.504, 1.464

**CSC[C@H](C)C[Si](C)(C)[C@H](O)[C@H](N)c1onc(C(=O)O)c1C, C14H26N2O4SSi**

48
CSC[C@H](C)C[Si](C)(C)[C@H](O)[C@H](N)c1onc(C(=O)O)c1C
H -3.1742 2.0932 2.7180
H 0.9292 -3.0083 -2.6536
S -1.0603 1.0820 2.9840
H 0.3726 4.3212 -0.7130
C 1.8243 2.2191 0.7475
H -2.3857 -2.8209 -0.8968
C 1.6369 3.0751 1.9396
H -0.4618 0.3054 0.4716
H 0.5047 -3.7506 -1.1136
C -2.1109 -1.9841 -1.5405
H 0.3315 -0.7703 3.2449
N 2.2605 -0.1691 -3.1263
H 0.8944 -0.7437 0.7718
C 0.0424 3.2953 -0.8552
C -0.1685 -0.7487 0.5051
H 0.5152 -2.9691 1.9959
H 1.1411 1.5568 -3.2515
H -0.8467 0.7473 -2.2529
Si -0.3554 -1.4274 -1.2361
H 3.0729 0.3463 -3.4357
H -3.0167 0.7322 1.5975
C 1.6261 1.3043 -1.2117
C -0.9487 -1.4185 1.6353
H 2.5799 -0.8396 -2.4386
H -0.7941 -3.4690 0.9260
O 0.9946 4.0937 1.9179
C -0.0842 -0.0049 -2.4874
H 0.4653 -0.7877 -4.1473
H -3.3571 0.4375 3.3203
H -0.2515 3.1582 -1.8944
C -2.8222 1.0697 2.6135
C -0.5579 -2.8825 1.8139
N 2.6878 1.2305 0.7497
C 1.1179 2.3326 -0.4832
H -0.8347 3.1509 -0.2243
C -0.7220 -0.6922 2.9654
O 2.2449 2.5969 3.0308
H -2.2310 -2.2941 -2.5784
O 2.5696 0.6498 -0.4980
C 1.2666 0.7294 -2.5483
H -1.0815 -3.3317 2.6585
C 0.8418 -2.8249 -1.5819
H 1.8362 -2.6080 -1.1872
H -1.3105 -1.1616 3.7570
O -0.3842 -0.4826 -3.8021
H -2.8161 -1.1722 -1.3524
H 2.0370 3.2141 3.7440
H -2.0175 -1.3797 1.4023

Rotational constants (GHz): 0.289, 0.215, 0.157

**N#Cc1ccc(CC(=C=O)C2CC2)cc1, C13H11NO**

26
N#Cc1ccc(CC(=C=O)C2CC2)cc1
H -2.5771 0.4293 -1.5298
H 0.9510 2.1070 -1.5580
H -1.0394 1.8432 1.3929
C -1.9166 -1.6067 -2.0476
H -0.3021 0.8423 3.5330
H -0.6446 2.3605 -0.8737
H -2.9210 -1.8866 -2.3232
O 0.6851 -0.0219 -4.0993
C 1.4248 -0.0935 2.6704
N 2.1986 -1.1491 4.9082
H 3.0653 -0.9061 1.5468
C 0.1214 1.6044 -1.0595
H -1.1384 -2.0728 -2.6340
H -0.6503 -1.5989 -0.2267
C 2.1685 -0.3053 1.5058
C -0.1396 1.2434 1.4255
C 0.2681 0.6835 2.6293
C 0.5893 1.0364 0.2578
C 1.8530 -0.6768 3.9087
C -1.6917 -0.1926 -1.5894
C 0.1475 0.2469 -3.1007
C -1.6267 -1.3315 -0.6011
H -2.4357 -1.4271 0.1071
C 1.7458 0.2565 0.3125
C -0.4491 0.5339 -1.9630
H 2.3140 0.0816 -0.5920

Rotational constants (GHz): 1.247, 0.316, 0.298

**NC(=O)CSSC[SiH3], C3H9NOS2Si**

17
NC(=O)CSSC[SiH3]
H -0.6308 -0.0030 1.7475
H -3.3163 -0.8114 0.6813
H -0.0594 -1.6394 2.1302
H 1.7230 0.1630 -2.5896
Si -2.4677 -1.6347 1.5602
H 2.6805 1.5937 -0.1178
S -0.0732 -1.2418 -0.2354
H 1.0803 1.5605 0.6249
H 0.8921 1.4010 -3.4701
H -2.5558 -3.0479 1.1511
O 0.3889 2.7681 -1.4468
C 1.0499 1.7499 -1.4857
C 1.6683 1.1943 -0.2123
S 1.8579 -0.6023 -0.1184
C -0.6799 -1.0522 1.4537
H -2.9102 -1.4927 2.9595
N 1.3526 1.0950 -2.6322

Rotational constants (GHz): 2.019, 0.587, 0.522